## Isomers of C10H13NO2S, computed (gas phase, 298.15 K, machine-learned potential, ±1 kJ/mol)

isomer	enthalpy above the lowest of these (kJ/mol)
CC(=O)O/C=C/N(C)Cc1cccs1	0
CC(=O)O/C=C\N(C)Cc1cccs1	2